Reaction thermochemistry (computed, gas phase, 298.15 K, from a machine-learned potential, ±0.7 kcal/mol)

reaction: reaction enthalpy (kcal/mol)
- CSCNC(=O)CC(F)(F)F + methane, C ⇌ CCC(=O)NCSC + fluoroform, FC(F)F: 6.8
- CSCNC(=O)CC(F)(F)F + water, O ⇌ CSCN + O=C(O)CC(F)(F)F: 7.5
- O=[N+]([O-])CCCP(=O)(O)O + 3 hydrogen, [H][H] ⇌ NCCCP(=O)(O)O + 2 water, O: -108.1
- O=[N+]([O-])CCCP(=O)(O)O + methane, C ⇌ CCC[N+](=O)[O-] + methylphosphonic acid, CP(=O)(O)O: 1.5
- NCNC(=O)C(CS)Cc1ccccc1 + nitric acid, O[N+](=O)[O-] ⇌ NCNC(=O)C(CS)Cc1ccccc1[N+](=O)[O-] + water, O: -26.9
- NCNC(=O)C(CS)Cc1ccccc1 + nitric acid, O[N+](=O)[O-] ⇌ NCNC(=O)C(CS)Cc1ccc([N+](=O)[O-])cc1 + water, O: -29.3
- NC(C(=O)O)C(=O)O + methane, C ⇌ alanine, CC(N)C(=O)O + formic acid, O=CO: 8.7
- NC(C(=O)O)C(=O)O + methylamine, CN ⇌ CNC(=O)C(N)C(=O)O + water, O: -11.4
- CCc1nc(NC(C)=O)co1 + chlorine, ClCl ⇌ CC(=O)Nc1coc(C(C)Cl)n1 + hydrogen chloride, Cl: -27.6
- CCc1nc(NC(C)=O)co1 + chlorine, ClCl ⇌ CCc1nc(NC(C)=O)c(Cl)o1 + hydrogen chloride, Cl: -21.0
- COC(=O)c1nccc(C)n1 + chlorine, ClCl ⇌ Cc1ccnc(C(=O)OCCl)n1 + hydrogen chloride, Cl: -26.6
- C=Cc1cnccc1Cc1ccccc1 + chlorine, ClCl ⇌ C=Cc1cnccc1Cc1ccc(Cl)cc1 + hydrogen chloride, Cl: -29.4
- C=Cc1cnccc1Cc1ccccc1 + water, O ⇌ OCCc1cnccc1Cc1ccccc1: -7.9
- Cc1nonc1CO + chlorine, ClCl ⇌ Cc1nonc1C(O)Cl + hydrogen chloride, Cl: -31.0
- Cc1nonc1CO + methane, C ⇌ methanol, CO + Cc1nonc1C: 3.4
- CCc1ncccc1C(C)C + chlorine, ClCl ⇌ CCc1ncc(Cl)cc1C(C)C + hydrogen chloride, Cl: -29.0
- CCc1ncccc1C(C)C + nitric acid, O[N+](=O)[O-] ⇌ CCc1nc([N+](=O)[O-])ccc1C(C)C + water, O: -30.1
- FC(Cl)c1ccncc1 + water, O ⇌ OC(F)c1ccncc1 + hydrogen chloride, Cl: -3.4
- FC(Cl)c1ccncc1 + chlorine, ClCl ⇌ FC(Cl)c1ccncc1Cl + hydrogen chloride, Cl: -28.1
- FC(F)(F)c1ccc(C2OC2C2CO2)cc1 + chlorine, ClCl ⇌ FC(F)(F)c1ccc(C2OC2C2CO2)c(Cl)c1 + hydrogen chloride, Cl: -27.4
- FC(F)(F)c1ccc(C2OC2C2CO2)cc1 + methane, C ⇌ Cc1ccc(C2OC2C2CO2)cc1 + fluoroform, FC(F)F: 5.3
- CN(C)c1cccc(C=CN)c1 + hydrogen chloride, Cl ⇌ CN(C)c1cccc(C(Cl)CN)c1: -8.2
- CN(C)c1cccc(C=CN)c1 + chlorine, ClCl ⇌ CN(CCl)c1cccc(C=CN)c1 + hydrogen chloride, Cl: -34.7